Heats of reaction, computed (gas phase, 298.15 K, from a machine-learned potential, ±0.03 eV)

{"reaction": "CCOC(=S)C[SiH3] + C = CCOC=S + CC[SiH3]", "type": "exchange of groups with methane", "delta_h_ev": 0.480, "gibbs_energy_of_reaction_ev": 0.394}
{"reaction": "CCOC(=S)C[SiH3] + ClCl = CC(Cl)OC(=S)C[SiH3] + Cl", "type": "chlorination of a saturated carbon", "delta_h_ev": -1.302, "gibbs_energy_of_reaction_ev": -1.263}
{"reaction": "C#Cc1c[nH]c2cc(S)ccc12 + ClCl = C#Cc1c[nH]c2cc(S)c(Cl)cc12 + Cl", "type": "chlorination of the aromatic ring", "delta_h_ev": -1.242, "gibbs_energy_of_reaction_ev": -1.224}
{"reaction": "C#Cc1c[nH]c2cc(S)ccc12 + ClCl = C#Cc1c[nH]c2c(Cl)c(S)ccc12 + Cl", "type": "chlorination of the aromatic ring", "delta_h_ev": -1.308, "gibbs_energy_of_reaction_ev": -1.276}
{"reaction": "COc1ccc(C2CC2)c(C)c1 + ClCl = COc1cc(C)c(C2CC2)cc1Cl + Cl", "type": "chlorination of the aromatic ring", "delta_h_ev": -1.204, "gibbs_energy_of_reaction_ev": -1.182}
{"reaction": "COc1ccc(C2CC2)c(C)c1 + ClCl = COc1ccc(C2CC2Cl)c(C)c1 + Cl", "type": "chlorination of a saturated carbon", "delta_h_ev": -1.263, "gibbs_energy_of_reaction_ev": -1.235}
{"reaction": "CC(=O)CC(=O)N(C)Cc1ccccc1 + C = CCC(C)=O + CN(C=O)Cc1ccccc1", "type": "exchange of groups with methane", "delta_h_ev": 0.252, "gibbs_energy_of_reaction_ev": 0.107}
{"reaction": "CC(=O)CC(=O)N(C)Cc1ccccc1 + O = CN(Cc1ccccc1)C(=O)CC(C)(O)O", "type": "hydration of the carbonyl group", "delta_h_ev": -0.373, "gibbs_energy_of_reaction_ev": 0.162}
{"reaction": "NC(=O)CCCCc1ccccc1 + ClCl = NC(=O)CCCCc1ccccc1Cl + Cl", "type": "chlorination of the aromatic ring", "delta_h_ev": -1.297, "gibbs_energy_of_reaction_ev": -1.195}
{"reaction": "NC(=O)CCCCc1ccccc1 + C = CCC(N)=O + CCCc1ccccc1", "type": "exchange of groups with methane", "delta_h_ev": 0.141, "gibbs_energy_of_reaction_ev": 0.006}
{"reaction": "CC(=[N+]=[N-])c1cccs1 + O[N+](=O)[O-] = CC(=[N+]=[N-])c1sccc1[N+](=O)[O-] + O", "type": "nitration of the aromatic ring with nitric acid", "delta_h_ev": -1.196, "gibbs_energy_of_reaction_ev": -1.114}
{"reaction": "CC(=[N+]=[N-])c1cccs1 + O = CC(O)c1cccs1 + N#N", "type": "exchange of diazo nitrogen for water", "delta_h_ev": -2.400, "gibbs_energy_of_reaction_ev": -2.354}
{"reaction": "COc1cnnc(F)c1 + O[N+](=O)[O-] = COc1cc(F)nnc1[N+](=O)[O-] + O", "type": "nitration of the aromatic ring with nitric acid", "delta_h_ev": -0.915, "gibbs_energy_of_reaction_ev": -0.872}
{"reaction": "COc1cnnc(F)c1 + O[N+](=O)[O-] = COc1cnnc(F)c1[N+](=O)[O-] + O", "type": "nitration of the aromatic ring with nitric acid", "delta_h_ev": -0.701, "gibbs_energy_of_reaction_ev": -0.662}
{"reaction": "CC(=O)N[SiH2]OCC=O + CN = CN=CCO[SiH2]NC(C)=O + O", "type": "imine formation with methylamine", "delta_h_ev": -0.135, "gibbs_energy_of_reaction_ev": -0.106}
{"reaction": "CC(=O)N[SiH2]OCC=O + C = CC=O + CO[SiH2]NC(C)=O", "type": "exchange of groups with methane", "delta_h_ev": 0.205, "gibbs_energy_of_reaction_ev": 0.053}
{"reaction": "CCN1CCNCC1 + ClCl = ClCCN1CCNCC1 + Cl", "type": "chlorination of a saturated carbon", "delta_h_ev": -1.221, "gibbs_energy_of_reaction_ev": -1.215}
{"reaction": "CCN1CCNCC1 + ClCl = CC(Cl)N1CCNCC1 + Cl", "type": "chlorination of a saturated carbon", "delta_h_ev": -1.562, "gibbs_energy_of_reaction_ev": -1.533}
{"reaction": "N#Cc1ccc(C(=O)C=CCO)cc1 + C#N = N#Cc1ccc(C(O)(C#N)C=CCO)cc1", "type": "addition of hydrogen cyanide to the carbonyl group", "delta_h_ev": -0.269, "gibbs_energy_of_reaction_ev": 0.221}
{"reaction": "N#Cc1ccc(C(=O)C=CCO)cc1 + CN = CN=C(C=CCO)c1ccc(C#N)cc1 + O", "type": "imine formation with methylamine", "delta_h_ev": -0.058, "gibbs_energy_of_reaction_ev": -0.008}
{"reaction": "CC(=O)Oc1ccc(-c2ccc(C)cc2)cc1 + O = CC(=O)O + Cc1ccc(-c2ccc(O)cc2)cc1", "type": "hydrolysis of the C(=O)-O bond", "delta_h_ev": -0.087, "gibbs_energy_of_reaction_ev": -0.151}
{"reaction": "CC(=O)Oc1ccc(-c2ccc(C)cc2)cc1 + ClCl = CC(=O)Oc1ccc(-c2ccc(CCl)cc2)cc1 + Cl", "type": "chlorination of a saturated carbon", "delta_h_ev": -1.181, "gibbs_energy_of_reaction_ev": -1.131}